Computed vibrations (gas phase, harmonic):

O=[N+]([O-])c1ccc(C=C=COC(F)(F)F)cc1, C10H6F3NO3:

Harmonic vibrations (cm^-1): 23, 25, 40, 57, 73, 87, 140, 199, 233, 252, 310, 322, 365, 411, 419, 448, 495, 517, 530, 577, 604, 628, 637, 677, 695, 755, 781, 800, 820, 849, 855, 873, 875, 910, 987, 999, 1033, 1046, 1122, 1133, 1191, 1197, 1220, 1222, 1228, 1304, 1318, 1341, 1362, 1385, 1424, 1475, 1536, 1585, 1647, 1653, 2023, 3144, 3190, 3196, 3230, 3236, 3237
Zero-point energy: 394 kJ/mol
Entropy at 298.15 K (vibrations below 60 cm^-1 counted as 60): 515.1 J/(mol K)
Rotational constants (GHz): 1.213, 0.180, 0.170

OB(O)C=C=CC1CC1, C6H9BO2:

Harmonic vibrations (cm^-1): 47, 55, 79, 135, 181, 289, 351, 382, 414, 505, 546, 581, 599, 649, 763, 774, 806, 831, 870, 902, 924, 957, 1028, 1048, 1055, 1077, 1091, 1133, 1188, 1204, 1219, 1236, 1310, 1381, 1436, 1474, 1477, 1517, 1998, 3131, 3146, 3148, 3150, 3184, 3233, 3246, 3839, 3858
Zero-point energy: 379 kJ/mol
Entropy at 298.15 K (vibrations below 60 cm^-1 counted as 60): 406.5 J/(mol K)
Rotational constants (GHz): 4.986, 0.619, 0.573

OB(O)C=C=CC1CCC1, C7H11BO2:

Harmonic vibrations (cm^-1): 37, 52, 67, 116, 138, 203, 310, 350, 389, 421, 482, 541, 572, 596, 647, 651, 759, 793, 794, 808, 902, 913, 938, 953, 982, 1027, 1041, 1049, 1067, 1115, 1174, 1203, 1219, 1248, 1257, 1260, 1270, 1286, 1316, 1377, 1424, 1471, 1482, 1492, 1518, 1993, 3055, 3059, 3071, 3074, 3117, 3122, 3128, 3136, 3152, 3841, 3858
Zero-point energy: 456 kJ/mol
Entropy at 298.15 K (vibrations below 60 cm^-1 counted as 60): 426.3 J/(mol K)
Rotational constants (GHz): 3.849, 0.491, 0.457

OB(O)C=C=C[C@H]1CO1, C5H7BO3:

Harmonic vibrations (cm^-1): 44, 54, 88, 135, 183, 302, 374, 397, 426, 506, 546, 586, 596, 652, 764, 805, 839, 855, 899, 953, 1026, 1043, 1076, 1099, 1153, 1162, 1185, 1220, 1282, 1312, 1384, 1446, 1486, 1533, 1999, 3111, 3152, 3154, 3162, 3208, 3847, 3856
Zero-point energy: 316 kJ/mol
Entropy at 298.15 K (vibrations below 60 cm^-1 counted as 60): 402.6 J/(mol K)
Rotational constants (GHz): 5.034, 0.626, 0.580

OB(O)C=C=COC(F)(F)F, C4H4BF3O3:

Harmonic vibrations (cm^-1): 18, 45, 48, 96, 134, 203, 293, 323, 396, 426, 444, 522, 549, 574, 586, 617, 640, 686, 696, 786, 802, 887, 890, 1024, 1039, 1045, 1152, 1196, 1226, 1274, 1318, 1368, 1411, 1470, 2018, 3158, 3213, 3847, 3856
Zero-point energy: 241 kJ/mol
Entropy at 298.15 K (vibrations below 60 cm^-1 counted as 60): 435.3 J/(mol K)
Rotational constants (GHz): 2.537, 0.504, 0.464

OB(O)C=C=Cc1cccs1, C7H7BO2S:

Harmonic vibrations (cm^-1): 36, 41, 50, 114, 135, 270, 292, 336, 402, 462, 478, 537, 557, 568, 596, 652, 666, 678, 707, 764, 767, 803, 840, 871, 899, 914, 1025, 1043, 1062, 1069, 1100, 1210, 1219, 1256, 1336, 1382, 1418, 1458, 1486, 1575, 1985, 3144, 3154, 3210, 3226, 3255, 3847, 3857
Zero-point energy: 339 kJ/mol
Entropy at 298.15 K (vibrations below 60 cm^-1 counted as 60): 433.7 J/(mol K)
Rotational constants (GHz): 2.537, 0.431, 0.409